## Isomers, calculated (gas phase, 298.15 K, machine-learned potential, ±0.19 kcal/mol)

### C13H16O2

isomer,ΔH relative to the lowest isomer listed (kcal/mol)
CO[C@@H]1CC[C@@H](c2ccc(C)cc2)C1=O,1.3
CO[C@@H]1CC[C@H](c2ccc(C)cc2)C1=O,0.0

### C8H15N

isomer,ΔH relative to the lowest isomer listed (kcal/mol)
C1C[C@@H]2CCNC[C@H]2C1,0.3
C1C[C@@H]2CCNC[C@@H]2C1,0.0

### C7H15NO

isomer,ΔH relative to the lowest isomer listed (kcal/mol)
COCC/N=C\C(C)C,3.9
COCC/N=C/C(C)C,0.0